Reaction enthalpies from bond strengths, calculated (isolated molecules, 298.15 K, bond dissociation enthalpies in kcal/mol, ±0.6 kcal/mol):

COc1ccc(-c2cccc(C)c2)cc1 + [H][H] (hydrogen) -> C (methane) + COc1ccc(-c2ccccc2)cc1 ((4-methoxyphenyl)benzene): ΔH -10.0 kcal/mol
  broken: C-C in COc1ccc(-c2cccc(C)c2)cc1 103.1, H-H in [H][H] (hydrogen) 104.1
  formed: C-H in C (methane) 104.7, C-H in COc1ccc(-c2ccccc2)cc1 ((4-methoxyphenyl)benzene) 112.5

CS(=O)(=O)c1c[nH]c2cc(Cl)ccc12 + [H][H] (hydrogen) -> Cl (hydrogen chloride) + CS(=O)(=O)c1c[nH]c2ccccc12: ΔH -15.2 kcal/mol
  broken: Cl-C in CS(=O)(=O)c1c[nH]c2cc(Cl)ccc12 96.9, H-H in [H][H] (hydrogen) 104.1
  formed: Cl-H in Cl (hydrogen chloride) 103.0, C-H in CS(=O)(=O)c1c[nH]c2ccccc12 113.2

COCc1ccnc(O)c1 + C (methane) -> Cc1ccnc(O)c1 + COC (dimethyl ether): ΔH 3.9 kcal/mol
  broken: C-C in COCc1ccnc(O)c1 99.2, C-H in C (methane) 104.7
  formed: C-C in Cc1ccnc(O)c1 103.9, C-H in COC (dimethyl ether) 96.1